Conformers (computed, isolated molecules, atoms numbered as in the SMILES, hydrogens last, ±0.4 kJ/mol)

CC(=O)[C@@H]1CC(=O)N(Cc2ccccc2)C1:

conformer: shape, energy above the lowest (kJ/mol)
1: C1-C2-C4-C5 58°; C6-N8-C9-C10 -100°; N8-C9-C10-C11 -101°, 0.0
2: C1-C2-C4-C5 -57°; C6-N8-C9-C10 -90°; N8-C9-C10-C11 77°, 0.6
3: C1-C2-C4-C5 -70°; C6-N8-C9-C10 97°; N8-C9-C10-C11 102°, 1.3
4: C1-C2-C4-C5 -175°; C6-N8-C9-C10 -96°; N8-C9-C10-C11 66°, 1.3
5: C1-C2-C4-C5 180°; C6-N8-C9-C10 -94°; N8-C9-C10-C11 -108°, 1.6

C=CO[C@@H](O)C=C:

1: C1-C2-O3-C4 -9°; C2-O3-C4-O5 72°; O3-C4-O5-H12 69°; O3-C4-C6-C7 1°, 0.0
2: C1-C2-O3-C4 -176°; C2-O3-C4-O5 66°; O3-C4-O5-H12 65°; O3-C4-C6-C7 -141°, 0.9
3: C1-C2-O3-C4 -174°; C2-O3-C4-O5 66°; O3-C4-O5-H12 68°; O3-C4-C6-C7 2°, 1.6
4: C1-C2-O3-C4 4°; C2-O3-C4-O5 72°; O3-C4-O5-H12 -61°; O3-C4-C6-C7 -128°, 4.3
5: C1-C2-O3-C4 3°; C2-O3-C4-O5 73°; O3-C4-O5-H12 -58°; O3-C4-C6-C7 120°, 4.8